Calculated bond dissociation enthalpies of C=C(COC=CCC(C)=O)c1ccco1 (isolated molecules, 298.15 K, machine-learned potential, ±0.6 kcal/mol)

| bond | radicals formed | bond dissociation enthalpy (kcal/mol) |
| --- | --- | --- |
| C-C | C=[C]c1ccco1 + [CH2]OC=CCC(C)=O | 93.9 |
| C-O | [CH2]C(=C)c1ccco1 + CC(=O)CC=C[O] | 50.5 |
| C-O | C=C(C[O])c1ccco1 + [CH]=CCC(C)=O | 101.8 |
| C-C | [CH]=COCC(=C)c1ccco1 + [CH2]C(C)=O | 98.2 |
| C-C | [CH2]C=COCC(=C)c1ccco1 + C[C]=O | 68.8 |
| C-C | C=C(COC=CC[C]=O)c1ccco1 + [CH3] | 85.8 |
| C-C | C=[C]COC=CCC(C)=O + [c]1ccco1 | 126.1 |
| C-H | [CH]=C(COC=CCC(C)=O)c1ccco1 + [H] | 113.1 |
| C-H | C=C([CH]OC=CCC(C)=O)c1ccco1 + [H] | 85.5 |
| C-H | C=C(CO[C]=CCC(C)=O)c1ccco1 + [H] | 108.0 |
| C-H | C=C(COC=[C]CC(C)=O)c1ccco1 + [H] | 111.9 |
| C-H | C=C(COC=C[CH]C(C)=O)c1ccco1 + [H] | 81.4 |
| C-H | [CH2]C(=O)CC=COCC(=C)c1ccco1 + [H] | 97.8 |
| C-H | C=C(COC=CCC(C)=O)c1[c]cco1 + [H] | 120.3 |
| C-H | C=C(COC=CCC(C)=O)c1c[c]co1 + [H] | 120.3 |
| C-H | C=C(COC=CCC(C)=O)c1cc[c]o1 + [H] | 119.6 |